# Bond lengths and angles, calculated (gas phase, atoms numbered as in the SMILES, hydrogens last)

## C=CCCCC=O

bond,length (Å)
C1=C2,1.333
C2-C3,1.496
C3-C4,1.532
C4-C5,1.520
C5-C6,1.502
C6=O7,1.208

angle,value (degrees)
C1-C2-C3,124.5
C2-C3-C4,112.4
C3-C4-C5,113.1
C4-C5-C6,114.3
C5-C6-O7,124.7

## C=CCCCCC(C)(C)C

bond,length (Å)
C1=C2,1.332
C2-C3,1.496
C3-C4,1.530
C4-C5,1.523
C5-C6,1.523
C6-C7,1.535
C7-C8,1.527
C7-C9,1.527
C7-C10,1.527

angle,value (degrees)
C1-C2-C3,124.9
C2-C3-C4,112.7
C3-C4-C5,113.2
C4-C5-C6,111.8
C5-C6-C7,116.6
C6-C7-C8,108.0
C6-C7-C9,110.8
C6-C7-C10,110.8
C8-C7-C9,108.9
C8-C7-C10,108.9
C9-C7-C10,109.5

## C=CCCCCC(C)C

bond,length (Å)
C1=C2,1.332
C2-C3,1.496
C3-C4,1.527
C4-C5,1.522
C5-C6,1.522
C6-C7,1.527
C7-C8,1.523
C7-C9,1.524

angle,value (degrees)
C1-C2-C3,124.6
C2-C3-C4,112.3
C3-C4-C5,112.8
C4-C5-C6,112.6
C5-C6-C7,114.8
C6-C7-C8,110.2
C6-C7-C9,112.0
C8-C7-C9,110.2

## C=CCCCCC1CCC1

bond,length (Å)
C1=C2,1.332
C2-C3,1.496
C3-C4,1.527
C4-C5,1.521
C5-C6,1.522
C6-C7,1.512
C7-C8,1.545
C8-C9,1.544
C9-C10,1.544
C10-C7,1.547

angle,value (degrees)
C1-C2-C3,124.8
C2-C3-C4,112.4
C3-C4-C5,112.8
C4-C5-C6,113.1
C5-C6-C7,112.6
C6-C7-C8,119.3
C6-C7-C10,118.7
C8-C7-C10,88.0
C7-C8-C9,88.3
C8-C9-C10,88.1
C9-C10-C7,88.3

## C=CCCCC[C@H]1CO1

bond,length (Å)
C1=C2,1.333
C2-C3,1.496
C3-C4,1.531
C4-C5,1.527
C5-C6,1.527
C6-C7,1.500
C7-C8,1.460
C8-O9,1.431
O9-C7,1.435

angle,value (degrees)
C1-C2-C3,124.9
C2-C3-C4,112.6
C3-C4-C5,114.0
C4-C5-C6,114.3
C5-C6-C7,113.0
C6-C7-C8,121.9
C6-C7-O9,116.7
C8-C7-O9,59.2
C7-C8-O9,59.5
C8-O9-C7,61.3

## C=CCCCC[SiH3]

bond,length (Å)
C1=C2,1.332
C2-C3,1.496
C3-C4,1.527
C4-C5,1.522
C5-C6,1.530
C6-Si7,1.869

angle,value (degrees)
C1-C2-C3,124.7
C2-C3-C4,112.3
C3-C4-C5,112.7
C4-C5-C6,112.9
C5-C6-Si7,113.3